## Calculated heats of reaction (gas phase, 298.15 K, ±3 kJ/mol)

reaction	ΔH (kJ/mol)
N#CN1CCC([N+](=O)[O-])C1 + O (water) ⇌ NC(=O)N1CCC([N+](=O)[O-])C1	-139
N#CN1CCC([N+](=O)[O-])C1 + ClCl (chlorine) ⇌ N#CN1CC([N+](=O)[O-])CC1Cl + Cl (hydrogen chloride)	-130
N#CN1CCC(c2ccccc2)C1 + ClCl (chlorine) ⇌ N#CN1CCC(c2ccccc2Cl)C1 + Cl (hydrogen chloride)	-120
N#CN1CCC(c2ccccc2)C1 + O[N+](=O)[O-] (nitric acid) ⇌ N#CN1CCC(c2ccc([N+](=O)[O-])cc2)C1 + O (water)	-125
N#CN1CCCC1 + O (water) ⇌ NC(=O)N1CCCC1	-131
N#CN1CCCC1 + ClCl (chlorine) ⇌ N#CN1CCC(Cl)C1 + Cl (hydrogen chloride)	-124